**Calculated conformers of O=S(=O)(c1ccccc1)[C@@H]1CC[C@H]2CSCO[C@@H]21 (isolated molecules, atoms numbered as in the SMILES, hydrogens last, ±0.1 kcal/mol)**

{"conformer": "1", "shape": "O1-S2-C4-C5 -164°; O1-S2-C10-C11 67°; C12 on C13 equatorial; C10 on C18 equatorial", "relative_energy_kcal_per_mol": 0.00}
{"conformer": "2", "shape": "O1-S2-C4-C5 154°; O1-S2-C10-C11 -175°; C12 on C13 equatorial; C10 on C18 equatorial", "relative_energy_kcal_per_mol": 1.20}
{"conformer": "3", "shape": "O1-S2-C4-C5 168°; O1-S2-C10-C11 56°; C12 on C13 equatorial; C10 on C18 equatorial", "relative_energy_kcal_per_mol": 2.68}
{"conformer": "4", "shape": "O1-S2-C4-C5 140°; O1-S2-C10-C11 -55°", "relative_energy_kcal_per_mol": 3.40}